# Computed vibrations of O=S(=O)(N[C@@H]1COC[C@@H]1C(F)(F)F)c1nccc2c1SCC2, C12H13F3N2O3S2 (gas phase, harmonic)

Frequencies (harmonic, cm-1): 10, 31, 35, 55, 75, 95, 107, 128, 147, 155, 171, 179, 220, 246, 254, 281, 301, 320, 322, 375, 418, 431, 467, 472, 490, 510, 522, 539, 548, 560, 577, 614, 620, 632, 697, 722, 762, 770, 781, 825, 842, 857, 897, 918, 938, 942, 973, 999, 1005, 1010, 1030, 1062, 1063, 1124, 1129, 1153, 1155, 1168, 1175, 1184, 1193, 1198, 1231, 1232, 1247, 1260, 1266, 1280, 1293, 1309, 1328, 1339, 1350, 1375, 1402, 1411, 1419, 1438, 1460, 1475, 1493, 1494, 1529, 1538, 1590, 1625, 3023, 3036, 3053, 3066, 3096, 3105, 3118, 3125, 3131, 3139, 3177, 3199, 3592
Zero-point energy: 674 kJ/mol
Entropy at 298.15 K (vibrations below 60 cm^-1 counted as 60): 603.6 J/(mol K)
Rotational constants (GHz): 0.462, 0.172, 0.150